**Isomers of C5H5FO, computed (isolated molecules, 298.15 K, machine-learned potential, ±0.7 kJ/mol)**

{"isomer": "C#CC[C@H]1O[C@H]1F", "relative_enthalpy_kj_per_mol": 0}
{"isomer": "C#CC[C@H]1O[C@@H]1F", "relative_enthalpy_kj_per_mol": 0}